## Bond strengths, calculated (gas phase, 298.15 K, from a machine-learned potential, ±0.4 kcal/mol)

### OCPOC(F)(F)F

bond  radicals formed                            bond dissociation enthalpy (kcal/mol)
C-F   OCPO[C](F)F + fluorine atom ([F])          127.9
O-H   [O]CPOC(F)(F)F + hydrogen atom ([H])       101.4
O-P   OC[PH] + [O]C(F)(F)F                       95.9
C-H   O[CH]POC(F)(F)F + hydrogen atom ([H])      89.8
C-O   hydroxyl radical ([OH]) + [CH2]POC(F)(F)F  88.9
P-H   OC[P]OC(F)(F)F + hydrogen atom ([H])       79.3
C-O   [O]PCO + F[C](F)F                          76.9
C-P   [CH2]O + FC(F)(F)O[PH]                     67.7

### PCC1CC1

bond  radicals formed                   bond dissociation enthalpy (kcal/mol)
C-H   PCC1[CH]C1 + hydrogen atom ([H])  108.9
C-H   PC[C]1CC1 + hydrogen atom ([H])   104.6
C-H   P[CH]C1CC1 + hydrogen atom ([H])  94.5
C-C   [CH2]P + [CH]1CC1                 94.4
P-H   [PH]CC1CC1 + hydrogen atom ([H])  81.8
C-P   [PH2] + [CH2]C1CC1                68.0

### PCC1CCC1

bond  radicals formed                    bond dissociation enthalpy (kcal/mol)
C-H   PCC1[CH]CC1 + hydrogen atom ([H])  100.4
C-H   PCC1C[CH]C1 + hydrogen atom ([H])  100.1
C-H   PC[C]1CCC1 + hydrogen atom ([H])   96.7
C-H   P[CH]C1CCC1 + hydrogen atom ([H])  96.0
C-C   [CH2]P + [CH]1CCC1                 86.7
P-H   [PH]CC1CCC1 + hydrogen atom ([H])  81.8
C-P   [PH2] + [CH2]C1CCC1                70.4

### PCCc1ccccc1

bond  radicals formed                          bond dissociation enthalpy (kcal/mol)
C-H   PCCc1cc[c]cc1 + hydrogen atom ([H])      112.9
C-H   PCCc1[c]cccc1 + hydrogen atom ([H])      112.5
C-H   PCCc1c[c]ccc1 + hydrogen atom ([H])      112.5
C-C   [CH2]CP + phenyl radical ([c]1ccccc1)    100.9
C-H   P[CH]Cc1ccccc1 + hydrogen atom ([H])     96.8
C-H   PC[CH]c1ccccc1 + hydrogen atom ([H])     86.4
P-H   [PH]CCc1ccccc1 + hydrogen atom ([H])     81.9
C-C   [CH2]P + benzyl radical ([CH2]c1ccccc1)  73.4
C-P   [PH2] + [CH2]Cc1ccccc1                   71.3

### PCCl

bond  radicals formed                bond dissociation enthalpy (kcal/mol)
C-H   P[CH]Cl + hydrogen atom ([H])  94.8
P-H   [PH]CCl + hydrogen atom ([H])  82.1
C-Cl  [CH2]P + chlorine atom ([Cl])  78.7
C-P   [PH2] + [CH2]Cl                67.9

### PCS

bond  radicals formed                   bond dissociation enthalpy (kcal/mol)
C-H   P[CH]S + hydrogen atom ([H])      90.2
S-H   PC[S] + hydrogen atom ([H])       83.9
P-H   [PH]CS + hydrogen atom ([H])      81.2
C-S   [CH2]P + sulfanyl radical ([SH])  70.0
C-P   [PH2] + [CH2]S                    64.2

### PCc1ccc(Cl)cc1

bond  radicals formed                          bond dissociation enthalpy (kcal/mol)
C-H   PCc1c[c]c(Cl)cc1 + hydrogen atom ([H])   114.3
C-H   PCc1[c]cc(Cl)cc1 + hydrogen atom ([H])   112.9
C-C   [CH2]P + Clc1cc[c]cc1                    99.8
C-Cl  PCc1cc[c]cc1 + chlorine atom ([Cl])      97.2
C-H   P[CH]c1ccc(Cl)cc1 + hydrogen atom ([H])  86.7
P-H   [PH]Cc1ccc(Cl)cc1 + hydrogen atom ([H])  81.6
C-P   [PH2] + [CH2]c1ccc(Cl)cc1                58.9

### PCc1ccco1

bond  radicals formed                     bond dissociation enthalpy (kcal/mol)
C-H   PCc1[c]cco1 + hydrogen atom ([H])   120.0
C-H   PCc1cc[c]o1 + hydrogen atom ([H])   119.9
C-H   PCc1c[c]co1 + hydrogen atom ([H])   119.8
C-C   [CH2]P + [c]1ccco1                  108.0
C-H   P[CH]c1ccco1 + hydrogen atom ([H])  83.5
P-H   [PH]Cc1ccco1 + hydrogen atom ([H])  81.8
C-P   [PH2] + [CH2]c1ccco1                55.8